Conformers, calculated (isolated molecules, atoms numbered as in the SMILES, hydrogens last, from a machine-learned potential, ±0.1 kcal/mol)

CN(/C=C/P(C)C)CC=O:

conformer: shape | relative energy (kcal/mol)
1: C1-N2-C3-C4 -151°; C3-C4-P5-C6 -133°; C1-N2-C8-C9 -145°; N2-C8-C9-O10 -162° | 0.00
2: C1-N2-C3-C4 -8°; C3-C4-P5-C6 -130°; C1-N2-C8-C9 -69°; N2-C8-C9-O10 0° | 0.09

CCOc1cc(C(C)C)ccc1N(C)c1ccccc1:

1: C1-C2-O3-C4 -178°; C2-O3-C4-C5 -4°; C5-C6-C7-C8 -62°; C11-C12-N13-C14 -109°; C12-N13-C15-C16 34° | 0.00
2: C1-C2-O3-C4 177°; C2-O3-C4-C5 4°; C5-C6-C7-C8 116°; C11-C12-N13-C14 113°; C12-N13-C15-C16 -18° | 0.31
3: C1-C2-O3-C4 -71°; C2-O3-C4-C5 -20°; C5-C6-C7-C8 121°; C11-C12-N13-C14 -99°; C12-N13-C15-C16 -31° | 0.35
4: C1-C2-O3-C4 -174°; C2-O3-C4-C5 -109°; C5-C6-C7-C8 -63°; C11-C12-N13-C14 -109°; C12-N13-C15-C16 -147° | 0.69
5: C1-C2-O3-C4 -172°; C2-O3-C4-C5 -108°; C5-C6-C7-C8 -121°; C11-C12-N13-C14 -109°; C12-N13-C15-C16 -148° | 0.77

C=C[C@H](CC(=O)O)OC(=O)CCC(=O)O:

1: C1-C2-C3-C4 119°; C2-C3-C4-C5 -85°; C3-C4-C5-O6 70°; C4-C5-O7-H22 165°; C2-C3-O8-C9 -156°; hydrogen bond O7-H···O14 2.06 Å | 0.00
2: C1-C2-C3-C4 -113°; C2-C3-C4-C5 62°; C3-C4-C5-O6 -129°; C4-C5-O7-H22 180°; C2-C3-O8-C9 -158° | 0.67
3: C1-C2-C3-C4 -111°; C2-C3-C4-C5 -60°; C3-C4-C5-O6 -113°; C4-C5-O7-H22 180°; C2-C3-O8-C9 -141°; hydrogen bond O15-H···O6 1.87 Å | 1.16
4: C1-C2-C3-C4 -11°; C2-C3-C4-C5 -60°; C3-C4-C5-O6 102°; C4-C5-O7-H22 -3°; C2-C3-O8-C9 -147°; hydrogen bond O7-H···O14 1.92 Å | 1.31
5: C1-C2-C3-C4 -120°; C2-C3-C4-C5 -67°; C3-C4-C5-O6 79°; C4-C5-O7-H22 178°; C2-C3-O8-C9 -160° | 2.03

CC(C)/C=C/N(C)CN:

1: C1-C2-C4-C5 123°; C4-C5-N6-C7 6°; C5-N6-C8-N9 -73°; N6-C8-N9-H24 56° | 0.00
2: C1-C2-C4-C5 5°; C4-C5-N6-C7 8°; C5-N6-C8-N9 -72°; N6-C8-N9-H24 55° | 0.51
3: C1-C2-C4-C5 -119°; C4-C5-N6-C7 6°; C5-N6-C8-N9 -72°; N6-C8-N9-H24 -63° | 0.51
4: C1-C2-C4-C5 127°; C4-C5-N6-C7 8°; C5-N6-C8-N9 -77°; N6-C8-N9-H24 73° | 1.40
5: C1-C2-C4-C5 -128°; C4-C5-N6-C7 -9°; C5-N6-C8-N9 -155°; N6-C8-N9-H24 71° | 1.87

CC(C)/C=C\N(C)CN:

1: C1-C2-C4-C5 -138°; C4-C5-N6-C7 4°; C5-N6-C8-N9 -75°; N6-C8-N9-H24 56° | 0.00
2: C1-C2-C4-C5 -122°; C4-C5-N6-C7 -132°; C5-N6-C8-N9 -68°; N6-C8-N9-H24 62° | 0.33
3: C1-C2-C4-C5 -124°; C4-C5-N6-C7 -76°; C5-N6-C8-N9 -66°; N6-C8-N9-H24 -52° | 0.43
4: C1-C2-C4-C5 -116°; C4-C5-N6-C7 -162°; C5-N6-C8-N9 -160°; N6-C8-N9-H24 50° | 0.81

CC#C[C@H](O)C(=O)C[SiH3]:

1: C3-C4-O5-H14 -120°; C3-C4-C6-O7 124°; C4-C6-C8-Si9 110°; hydrogen bond O5-H···O7 1.97 Å | 0.00
2: C3-C4-O5-H14 -112°; C3-C4-C6-O7 117°; C4-C6-C8-Si9 -93°; hydrogen bond O5-H···O7 1.98 Å | 0.15
3: C3-C4-O5-H14 -115°; C3-C4-C6-O7 120°; C4-C6-C8-Si9 -174°; hydrogen bond O5-H···O7 1.99 Å | 1.40
4: C3-C4-O5-H14 -12°; C3-C4-C6-O7 -84°; C4-C6-C8-Si9 -72° | 2.95
5: C3-C4-O5-H14 41°; C3-C4-C6-O7 -96°; C4-C6-C8-Si9 99° | 3.27